Conformers (computed, isolated molecules, atoms numbered as in the SMILES, hydrogens last, machine-learned potential, ±0.1 kcal/mol)

**O=C(O)c1ccccc1S[C@H]1CO[C@@H]2CCCNCC[C@H]2C1**

conformer	shape	ΔE (kcal/mol)
1	O1-C2-O3-H23 175°; O1-C2-C4-C5 13°; C8-C9-S10-C11 -92°; C9-S10-C11-C12 -68°; S10 on C11 equatorial; C15 on C14 equatorial; C20 on C21 equatorial	0.00
2	O1-C2-O3-H23 3°; O1-C2-C4-C5 40°; C8-C9-S10-C11 95°; C9-S10-C11-C12 163°; S10 on C11 equatorial; C15 on C14 equatorial; C20 on C21 equatorial	1.57
3	O1-C2-O3-H23 -1°; O1-C2-C4-C5 162°; C8-C9-S10-C11 123°; C9-S10-C11-C12 -174°; S10 on C11 equatorial; C15 on C14 equatorial; C20 on C21 equatorial	1.59
4	O1-C2-O3-H23 -4°; O1-C2-C4-C5 -52°; C8-C9-S10-C11 -66°; C9-S10-C11-C12 170°; S10 on C11 equatorial; C15 on C14 equatorial; C20 on C21 equatorial	2.28
5	O1-C2-O3-H23 176°; O1-C2-C4-C5 111°; C8-C9-S10-C11 -101°; C9-S10-C11-C12 73°; S10 on C11 equatorial; C15 on C14 equatorial; C20 on C21 equatorial	4.03

**O=C(O)c1ccccc1S[C@H]1CO[C@@H]2CCCNCC[C@@H]2C1**

conformer	shape	ΔE (kcal/mol)
1	O1-C2-O3-H23 178°; O1-C2-C4-C5 13°; C8-C9-S10-C11 -102°; C9-S10-C11-C12 58°; S10 on C11 axial; C15 on C14 axial; C20 on C21 equatorial	0.00
2	O1-C2-O3-H23 176°; O1-C2-C4-C5 9°; C8-C9-S10-C11 -84°; C9-S10-C11-C12 173°; S10 on C11 equatorial; C15 on C14 equatorial; C20 on C21 axial	1.03
3	O1-C2-O3-H23 4°; O1-C2-C4-C5 64°; C8-C9-S10-C11 -74°; C9-S10-C11-C12 171°; S10 on C11 axial; C15 on C14 axial; C20 on C21 equatorial	1.09
4	O1-C2-O3-H23 3°; O1-C2-C4-C5 44°; C8-C9-S10-C11 95°; C9-S10-C11-C12 158°; S10 on C11 axial; C15 on C14 axial; C20 on C21 equatorial	2.36
5	O1-C2-O3-H23 -4°; O1-C2-C4-C5 -65°; C8-C9-S10-C11 -66°; C9-S10-C11-C12 163°; S10 on C11 axial; C15 on C14 axial; C20 on C21 equatorial	2.54

**O=C(O)c1ccccc1Sc1ccnnc1**

conformer	shape	ΔE (kcal/mol)
1	O1-C2-O3-H17 1°; O1-C2-C4-C5 -166°; C8-C9-S10-C11 -20°; C9-S10-C11-C12 124°	0.00
2	O1-C2-O3-H17 -1°; O1-C2-C4-C5 146°; C8-C9-S10-C11 -100°; C9-S10-C11-C12 0°	0.86
3	O1-C2-O3-H17 0°; O1-C2-C4-C5 -161°; C8-C9-S10-C11 -127°; C9-S10-C11-C12 -150°	1.09
4	O1-C2-O3-H17 -2°; O1-C2-C4-C5 -33°; C8-C9-S10-C11 128°; C9-S10-C11-C12 -21°	1.47
5	O1-C2-O3-H17 -2°; O1-C2-C4-C5 -35°; C8-C9-S10-C11 -98°; C9-S10-C11-C12 -178°	1.66

**O=C(O)c1cccn1CCCCO[C@]1(Cl)CCCN1**

conformer	shape	ΔE (kcal/mol)
1	O1-C2-O3-H20 0°; O1-C2-C4-C5 178°; C7-N8-C9-C10 100°; N8-C9-C10-C11 -57°; C9-C10-C11-C12 -177°	0.00
2	O1-C2-O3-H20 0°; O1-C2-C4-C5 180°; C7-N8-C9-C10 -97°; N8-C9-C10-C11 -176°; C9-C10-C11-C12 178°	0.88
3	O1-C2-O3-H20 1°; O1-C2-C4-C5 -177°; C7-N8-C9-C10 -100°; N8-C9-C10-C11 58°; C9-C10-C11-C12 177°	1.20
4	O1-C2-O3-H20 0°; O1-C2-C4-C5 180°; C7-N8-C9-C10 -98°; N8-C9-C10-C11 -174°; C9-C10-C11-C12 174°	1.69
5	O1-C2-O3-H20 0°; O1-C2-C4-C5 -177°; C7-N8-C9-C10 -100°; N8-C9-C10-C11 57°; C9-C10-C11-C12 68°	2.66